# Bond dissociation enthalpy by substituent (calculated, isolated molecules, 298.15 K, ±0.5 kcal/mol)

{"substituent": "fluoro", "molecule": "Cc1ccc(F)cc1", "product": "Cc1c[c]c(F)cc1 + [H]", "bond_dissociation_enthalpy_kcal_per_mol": 115.0}
{"substituent": "fluoromethyl", "molecule": "Cc1ccc(CF)cc1", "product": "Cc1c[c]c(CF)cc1 + [H]", "bond_dissociation_enthalpy_kcal_per_mol": 112.4}
{"substituent": "dimethylamino", "molecule": "Cc1ccc(N(C)C)cc1", "product": "Cc1c[c]c(N(C)C)cc1 + [H]", "bond_dissociation_enthalpy_kcal_per_mol": 111.0}
{"substituent": "vinyl", "molecule": "C=Cc1ccc(C)cc1", "product": "C=Cc1[c]cc(C)cc1 + [H]", "bond_dissociation_enthalpy_kcal_per_mol": 112.7}
{"substituent": "trifluoromethyl", "molecule": "Cc1ccc(C(F)(F)F)cc1", "product": "Cc1c[c]c(C(F)(F)F)cc1 + [H]", "bond_dissociation_enthalpy_kcal_per_mol": 113.9}
{"substituent": "phosphono", "molecule": "Cc1ccc(P(=O)(O)O)cc1", "product": "Cc1c[c]c(P(=O)(O)O)cc1 + [H]", "bond_dissociation_enthalpy_kcal_per_mol": 114.1}
{"substituent": "propynyl", "molecule": "CC#Cc1ccc(C)cc1", "product": "CC#Cc1[c]cc(C)cc1 + [H]", "bond_dissociation_enthalpy_kcal_per_mol": 113.6}
{"substituent": "ethyl", "molecule": "CCc1ccc(C)cc1", "product": "CCc1[c]cc(C)cc1 + [H]", "bond_dissociation_enthalpy_kcal_per_mol": 112.3}